Enthalpies of isomers, calculated (isolated molecules, 298.15 K):

C16H27N5OS (±0.3 kcal/mol)

{"isomer": "CN[C@@]12CCC[C@@H](OC)[C@H]1[C@](CN)(SCc1cnnnc1)CC2", "enthalpy_above_the_lowest_of_these_kcal_per_mol": 0.0}
{"isomer": "CN[C@@]12CCC[C@@H](OC)[C@H]1[C@@](CN)(SCc1cnnnc1)CC2", "enthalpy_above_the_lowest_of_these_kcal_per_mol": 0.3}
{"isomer": "CN[C@@]12CCC[C@H](OC)[C@@H]1[C@@](CN)(SCc1cnnnc1)CC2", "enthalpy_above_the_lowest_of_these_kcal_per_mol": 0.6}
{"isomer": "CN[C@@]12CCC[C@@H](OC)[C@@H]1[C@](CN)(SCc1cnnnc1)CC2", "enthalpy_above_the_lowest_of_these_kcal_per_mol": 0.9}

C17H15NO3S2 (±0.3 kcal/mol)

{"isomer": "O=C(O)[C@@]1(/C=C/[C@H]2CSc3cnccc32)COCc2cscc21", "enthalpy_above_the_lowest_of_these_kcal_per_mol": 0.0}
{"isomer": "O=C(O)[C@@]1(/C=C\\[C@H]2CSc3cnccc32)COCc2cscc21", "enthalpy_above_the_lowest_of_these_kcal_per_mol": 0.1}
{"isomer": "O=C(O)[C@@]1(/C=C/[C@@H]2CSc3cnccc32)COCc2cscc21", "enthalpy_above_the_lowest_of_these_kcal_per_mol": 0.4}
{"isomer": "O=C(O)[C@@]1(/C=C\\[C@@H]2CSc3cnccc32)COCc2cscc21", "enthalpy_above_the_lowest_of_these_kcal_per_mol": 2.4}

C11H14N3PS (±0.7 kcal/mol)

{"isomer": "CP(C)Cc1cccc(Sc2cnc[nH]2)n1", "enthalpy_above_the_lowest_of_these_kcal_per_mol": 0.0}
{"isomer": "CP(C)c1cccc(SCc2nc[nH]n2)c1", "enthalpy_above_the_lowest_of_these_kcal_per_mol": 7.3}
{"isomer": "C[C@@H](c1cnc(P(C)C)cn1)c1nccs1", "enthalpy_above_the_lowest_of_these_kcal_per_mol": 7.7}

C7H14N2Si (±0.2 kcal/mol)

{"isomer": "C/N=C(\\C#N)C[Si](C)(C)C", "enthalpy_above_the_lowest_of_these_kcal_per_mol": 0.0}
{"isomer": "C/N=C(/C#N)C[Si](C)(C)C", "enthalpy_above_the_lowest_of_these_kcal_per_mol": 2.2}